# Effects of one substituent (calculated, gas phase, 298.15 K, machine-learned potential, ±2 kJ/mol)

## Hydrogenation of the C=O bond with [H][H]

substituent	molecule	product	reaction enthalpy (kJ/mol)
amino	CC(=O)CCC(N)=O	CC(O)CCC(N)=O	-57.2
fluoro	CC(=O)CCC(=O)F	CC(O)CCC(=O)F	-56.8
dimethylamino	CC(=O)CCC(=O)N(C)C	CC(O)CCC(=O)N(C)C	-56.2
hydroxy	CC(=O)CCC(=O)O	CC(O)CCC(=O)O	-55.7
chloro	CC(=O)CCC(=O)Cl	CC(O)CCC(=O)Cl	-55.3
methoxy	COC(=O)CCC(C)=O	COC(=O)CCC(C)O	-54.9

substituent	molecule	product	reaction enthalpy (kJ/mol)
methylsulfonyl	CS(=O)(=O)C(=O)CC=O	CS(=O)(=O)C(=O)CCO	-92.8
chloro	O=CCC(=O)Cl	O=C(Cl)CCO	-91.5
fluoro	O=CCC(=O)F	O=C(F)CCO	-91.5
hydroxy	O=CCC(=O)O	O=C(O)CCO	-90.0
H	O=CCC=O	O=CCCO	-89.5
phenoxy	O=CCC(=O)Oc1ccccc1	O=C(CCO)Oc1ccccc1	-89.3
dimethylamino	CN(C)C(=O)CC=O	CN(C)C(=O)CCO	-88.5
methylthio	CSC(=O)CC=O	CSC(=O)CCO	-86.2

## Loss of hydrogen from the alcohol

substituent	molecule	product	reaction enthalpy (kJ/mol)
H	CCCCCO	CCCCC=O + [H][H]	67.1
2-oxopropyl	CCCC(CO)CC(C)=O	CCCC(C=O)CC(C)=O + [H][H]	69.4
methylthio	CCCC(CO)SC	CCCC(C=O)SC + [H][H]	72.5
isopropenyl	C=C(C)C(CO)CCC	C=C(C)C(C=O)CCC + [H][H]	72.9
4-aminophenyl	CCCC(CO)c1ccc(N)cc1	CCCC(C=O)c1ccc(N)cc1 + [H][H]	73.5
aminomethyl	CCCC(CN)CO	CCCC(C=O)CN + [H][H]	77.8
amino	CCCC(N)CO	CCCC(N)C=O + [H][H]	79.6
bromo	CCCC(Br)CO	CCCC(Br)C=O + [H][H]	85.4